Heats of reaction (calculated, isolated molecules, 298.15 K, ±0.02 eV)

{"reaction": "C#CCOCO = C#CCOC=O + [H][H]", "type": "loss of hydrogen from the alcohol", "reaction_enthalpy_ev": 0.199, "delta_g_ev": -0.175}
{"reaction": "C#CCOCO + ClCl = C#CC(Cl)OCO + Cl", "type": "chlorination of a saturated carbon", "reaction_enthalpy_ev": -1.255, "delta_g_ev": -1.230}
{"reaction": "C#CCOCS + C = C#C + CCOCS", "type": "exchange of groups with methane", "reaction_enthalpy_ev": 0.166, "delta_g_ev": 0.154}
{"reaction": "C#CCOCS + ClCl = C#CC(Cl)OCS + Cl", "type": "chlorination of a saturated carbon", "reaction_enthalpy_ev": -1.250, "delta_g_ev": -1.225}
{"reaction": "C#CCOCS(C)(=O)=O + ClCl = C#CCOC(Cl)S(C)(=O)=O + Cl", "type": "chlorination of a saturated carbon", "reaction_enthalpy_ev": -1.153, "delta_g_ev": -1.126}
{"reaction": "C#CCOCS(C)(=O)=O + C = C#CC + COCS(C)(=O)=O", "type": "exchange of groups with methane", "reaction_enthalpy_ev": 0.074, "delta_g_ev": 0.007}
{"reaction": "C#CCOCSC + ClCl = C#CC(Cl)OCSC + Cl", "type": "chlorination of a saturated carbon", "reaction_enthalpy_ev": -1.271, "delta_g_ev": -1.245}
{"reaction": "C#CCOCSC + [H][H] = C=CCOCSC", "type": "hydrogenation of the C#C bond to C=C", "reaction_enthalpy_ev": -1.822, "delta_g_ev": -1.438}
{"reaction": "C#CCOC[N+](=O)[O-] + C = C#C + CCOC[N+](=O)[O-]", "type": "exchange of groups with methane", "reaction_enthalpy_ev": 0.132, "delta_g_ev": 0.122}
{"reaction": "C#CCOC[N+](=O)[O-] + ClCl = C#CCOC(Cl)[N+](=O)[O-] + Cl", "type": "chlorination of a saturated carbon", "reaction_enthalpy_ev": -1.047, "delta_g_ev": -1.016}
{"reaction": "C1CC1COCC1CC1 + [H][H] = CCCCOCC1CC1", "type": "opening of the three-membered ring with hydrogen", "reaction_enthalpy_ev": -1.585, "delta_g_ev": -1.271}
{"reaction": "C1CC1COCC1CC1 + ClCl = ClC1CC1COCC1CC1 + Cl", "type": "chlorination of a saturated carbon", "reaction_enthalpy_ev": -1.241, "delta_g_ev": -1.229}
{"reaction": "C=C(C)COCCC + BrBr = CCCOCC(C)(Br)CBr", "type": "addition of bromine to the C=C bond", "reaction_enthalpy_ev": -1.290, "delta_g_ev": -0.783}
{"reaction": "C=C(C)COCCC + C=CC=C = CCCOCC1(C)CC=CCC1", "type": "Diels-Alder reaction with 1,3-butadiene", "reaction_enthalpy_ev": -1.702, "delta_g_ev": -1.040}
{"reaction": "C=C(C)COCF + O = CC(C)(O)COCF", "type": "addition of water to the C=C bond", "reaction_enthalpy_ev": -0.646, "delta_g_ev": -0.138}
{"reaction": "C=C(C)COCF + Cl = CC(C)(Cl)COCF", "type": "addition of hydrogen chloride to the C=C bond", "reaction_enthalpy_ev": -0.779, "delta_g_ev": -0.294}